Conformers (calculated, isolated molecules, atoms numbered as in the SMILES, hydrogens last, from a machine-learned potential, ±0.1 kcal/mol):

NC[C@H](CO)CCF

| conformer | shape | ΔE (kcal/mol) |
| --- | --- | --- |
| 1 | H9-N1-C2-C3 -70°; N1-C2-C3-C4 -60°; C2-C3-C4-O5 67°; C3-C4-O5-H16 -48°; C2-C3-C6-C7 -170°; hydrogen bond O5-H···N1 1.96 Å | 0.00 |
| 2 | H9-N1-C2-C3 169°; N1-C2-C3-C4 -63°; C2-C3-C4-O5 71°; C3-C4-O5-H16 -47°; C2-C3-C6-C7 69°; hydrogen bond O5-H···N1 1.98 Å | 0.16 |
| 3 | H9-N1-C2-C3 178°; N1-C2-C3-C4 77°; C2-C3-C4-O5 -63°; C3-C4-O5-H16 -71°; C2-C3-C6-C7 -56°; hydrogen bond N1-H···O5 2.29 Å | 1.23 |
| 4 | H9-N1-C2-C3 -179°; N1-C2-C3-C4 -42°; C2-C3-C4-O5 -44°; C3-C4-O5-H16 72°; C2-C3-C6-C7 72°; hydrogen bond O5-H···N1 2.26 Å | 1.45 |
| 5 | H9-N1-C2-C3 -52°; N1-C2-C3-C4 -52°; C2-C3-C4-O5 -46°; C3-C4-O5-H16 -77°; C2-C3-C6-C7 66° | 1.82 |

O=C(O)[C@H]1C[C@H](/C=N/C2CCCC2)CN(CCc2cccnn2)C1

| conformer | shape | ΔE (kcal/mol) |
| --- | --- | --- |
| 1 | O1-C2-O3-H25 -178°; O1-C2-C4-C5 88°; C5-C6-C7-N8 -6°; C7-N8-C9-C10 -125°; C14-N15-C16-C17 153°; C2 on C4 axial; C7 on C6 equatorial; C16 on N15 equatorial; hydrogen bond O3-H···N15 1.79 Å | 0.00 |
| 2 | O1-C2-O3-H25 1°; O1-C2-C4-C5 -166°; C5-C6-C7-N8 -129°; C7-N8-C9-C10 -132°; C14-N15-C16-C17 62°; C2 on C4 axial; C7 on C6 equatorial; C16 on N15 equatorial | 3.54 |
| 3 | O1-C2-O3-H25 0°; O1-C2-C4-C5 -163°; C5-C6-C7-N8 -127°; C7-N8-C9-C10 118°; C14-N15-C16-C17 68°; C2 on C4 axial; C7 on C6 equatorial; C16 on N15 equatorial | 3.87 |
| 4 | O1-C2-O3-H25 2°; O1-C2-C4-C5 5°; C5-C6-C7-N8 -118°; C7-N8-C9-C10 -111°; C14-N15-C16-C17 154°; C2 on C4 axial; C7 on C6 equatorial; C16 on N15 equatorial | 4.58 |
| 5 | O1-C2-O3-H25 0°; O1-C2-C4-C5 -163°; C5-C6-C7-N8 -122°; C7-N8-C9-C10 -111°; C14-N15-C16-C17 153°; C2 on C4 axial; C7 on C6 equatorial; C16 on N15 equatorial | 6.34 |

O=C(O)[C@H]1C[C@H](/C=N\C2CCCC2)CN(CCc2cccnn2)C1

| conformer | shape | ΔE (kcal/mol) |
| --- | --- | --- |
| 1 | O1-C2-O3-H25 0°; O1-C2-C4-C5 -3°; C5-C6-C7-N8 73°; C7-N8-C9-C10 133°; C14-N15-C16-C17 -60°; C2 on C4 equatorial; C7 on C6 axial; C16 on N15 equatorial | 0.00 |
| 2 | O1-C2-O3-H25 1°; O1-C2-C4-C5 1°; C5-C6-C7-N8 87°; C7-N8-C9-C10 115°; C14-N15-C16-C17 -63°; C2 on C4 axial; C7 on C6 equatorial; C16 on N15 axial | 2.88 |
| 3 | O1-C2-O3-H25 0°; O1-C2-C4-C5 -120°; C5-C6-C7-N8 -125°; C7-N8-C9-C10 117°; C14-N15-C16-C17 -167°; C2 on C4 equatorial; C7 on C6 axial; C16 on N15 equatorial | 4.96 |
| 4 | O1-C2-O3-H25 0°; O1-C2-C4-C5 -103°; C5-C6-C7-N8 84°; C7-N8-C9-C10 -141°; C14-N15-C16-C17 146°; C2 on C4 equatorial; C7 on C6 axial; C16 on N15 axial | 6.28 |
| 5 | O1-C2-O3-H25 0°; O1-C2-C4-C5 -168°; C5-C6-C7-N8 136°; C7-N8-C9-C10 11°; C14-N15-C16-C17 73°; C2 on C4 axial; C7 on C6 equatorial; C16 on N15 equatorial | 7.05 |